**Bond dissociation enthalpy by substituent (computed, isolated molecules, 298.15 K, machine-learned potential, ±0.4 kcal/mol)**

substituent   molecule          product                    bond dissociation enthalpy (kcal/mol)
aminomethyl   NCCC[SiH3]        NCC[CH][SiH3] + [H]        96.1
bromo         [SiH3]CCBr        [SiH3][CH]CBr + [H]        96.4
carbamoyl     NC(=O)CC[SiH3]    NC(=O)C[CH][SiH3] + [H]    96.7
amino         NCC[SiH3]         NC[CH][SiH3] + [H]         97.0
H             CC[SiH3]          C[CH][SiH3] + [H]          97.1
phenyl        [SiH3]CCc1ccccc1  [SiH3][CH]Cc1ccccc1 + [H]  97.3
methoxy       COCC[SiH3]        COC[CH][SiH3] + [H]        97.4
isopropenyl   C=C(C)CC[SiH3]    C=C(C)C[CH][SiH3] + [H]    97.4
cyclobutyl    [SiH3]CCC1CCC1    [SiH3][CH]CC1CCC1 + [H]    97.6
acetyl        CC(=O)CC[SiH3]    CC(=O)C[CH][SiH3] + [H]    97.9
vinyl         C=CCC[SiH3]       C=CC[CH][SiH3] + [H]       97.9
chloromethyl  [SiH3]CCCCl       [SiH3][CH]CCCl + [H]       98.0
carboxy       O=C(O)CC[SiH3]    O=C(O)C[CH][SiH3] + [H]    98.1